Enthalpies of homolysis (calculated, gas phase, 298.15 K, from a machine-learned potential, ±0.5 kcal/mol)

**CC1CSC1S(N)(=O)=O**

bond	radicals formed	enthalpy of homolysis (kcal/mol)
C-C	methyl radical, [CH3] + NS(=O)(=O)C1[CH]CS1	90.9
C-S	CC1[CH]SC1 + N[S](=O)=O	69.8
N-S	CC1CSC1[S](=O)=O + amino radical, [NH2]	77.9
C-H	[CH2]C1CSC1S(N)(=O)=O + hydrogen atom, [H]	102.2
C-H	C[C]1CSC1S(N)(=O)=O + hydrogen atom, [H]	96.6
C-H	CC1[CH]SC1S(N)(=O)=O + hydrogen atom, [H]	95.3
C-H	CC1CS[C]1S(N)(=O)=O + hydrogen atom, [H]	92.7
N-H	CC1CSC1S([NH])(=O)=O + hydrogen atom, [H]	107.2

**CC1CSCC(OCOCS(C)(=O)=O)C1**

bond	radicals formed	enthalpy of homolysis (kcal/mol)
C-C	methyl radical, [CH3] + CS(=O)(=O)COCOC1C[CH]CSC1	88.7
C-O	CC1C[CH]CSC1 + CS(=O)(=O)COC[O]	85.3
C-O	CC1CSCC([O])C1 + [CH2]OCS(C)(=O)=O	91.1
C-O	[CH2]OC1CSCC(C)C1 + CS(=O)(=O)C[O]	91.5
C-O	CC1CSCC(OC[O])C1 + [CH2]S(C)(=O)=O	86.9
C-S	[CH2]OCOC1CSCC(C)C1 + C[S](=O)=O	68.2
C-S	CC1CSCC(OCOC[S](=O)=O)C1 + methyl radical, [CH3]	71.8
C-H	[CH2]C1CSCC(OCOCS(C)(=O)=O)C1 + hydrogen atom, [H]	102.3
C-H	C[C]1CSCC(OCOCS(C)(=O)=O)C1 + hydrogen atom, [H]	96.2
C-H	CC1[CH]SCC(OCOCS(C)(=O)=O)C1 + hydrogen atom, [H]	95.2
C-H	CC1CS[CH]C(OCOCS(C)(=O)=O)C1 + hydrogen atom, [H]	94.6
C-H	CC1CSC[C](OCOCS(C)(=O)=O)C1 + hydrogen atom, [H]	98.0
C-H	CC1CSCC(O[CH]OCS(C)(=O)=O)C1 + hydrogen atom, [H]	98.7
C-H	CC1CSCC(OCO[CH]S(C)(=O)=O)C1 + hydrogen atom, [H]	95.8
C-H	[CH2]S(=O)(=O)COCOC1CSCC(C)C1 + hydrogen atom, [H]	104.8
C-H	CC1[CH]C(OCOCS(C)(=O)=O)CSC1 + hydrogen atom, [H]	100.3

**CC1CSCC1C(N)=O**

bond	radicals formed	enthalpy of homolysis (kcal/mol)
C-C	methyl radical, [CH3] + NC(=O)C1[CH]CSC1	88.0
C-C	CC1[CH]CSC1 + N[C]=O	86.2
C-N	CC1CSCC1[C]=O + amino radical, [NH2]	99.5
C-H	[CH2]C1CSCC1C(N)=O + hydrogen atom, [H]	101.9
C-H	C[C]1CSCC1C(N)=O + hydrogen atom, [H]	95.6
C-H	CC1[CH]SCC1C(N)=O + hydrogen atom, [H]	91.7
C-H	CC1CS[CH]C1C(N)=O + hydrogen atom, [H]	90.6
C-H	CC1CSC[C]1C(N)=O + hydrogen atom, [H]	92.7
N-H	CC1CSCC1C([NH])=O + hydrogen atom, [H]	112.9